# Reaction enthalpies from bond strengths, calculated (gas phase, 298.15 K, bond dissociation enthalpies in kJ/mol, ±2 kJ/mol)

O=[N+]([O-])CCCCCS + [H][H] -> CCCCCS + O=[NH+][O-]
Broken: C-N in O=[N+]([O-])CCCCCS 260.6, H-H in [H][H] 435.4
Formed: C-H in CCCCCS 424.5, N-H in O=[NH+][O-] 294.5
ΔH = 696.0 - 719.0 = -23.0 kJ/mol